# Calculated dissociation curves (isolated molecules, molecules kept rigid in the shapes that they have in contact, zero with the same shapes far apart, ±0.1 kcal/mol)

## C=C([SiH3])/C=C/F and C#N, F···C

distance (Å)	energy (kcal/mol)
2.70	-1.4
2.90	-2.7
3.10	-2.9
3.30	-2.8
3.50	-2.5
3.80	-2.0
4.10	-1.5
4.60	-1.0
5.10	-0.7
6.10	-0.3
7.10	-0.2
9.10	-0.1

## NC(N)=O and C1=CCC=C1, N···C

distance (Å)	energy (kcal/mol)
3.02	-2.6
3.22	-5.2
3.42	-5.8
3.62	-5.5
3.82	-4.8
4.12	-3.7
4.42	-2.8
4.92	-1.7
5.42	-1.1
6.42	-0.5
7.42	-0.3
9.42	-0.1